Computed geometry (isolated molecules, Å, at the energy minimum):

40
C14H21N3O2
H -2.5278 -0.1147 -1.8378
H -1.1436 0.5444 3.2442
H -0.7720 -3.2890 -1.4269
H -2.3588 -2.5753 -1.6677
H -1.0550 0.8293 -1.6885
H 3.1348 1.2498 -3.1280
H -3.4992 -1.3424 0.4200
H 0.4969 1.9428 1.9900
C -1.6422 -2.4178 0.3559
C -1.5744 -0.0478 -1.3046
H -2.4907 -1.8704 2.8572
C 3.2163 0.9484 -1.0650
O 5.1315 0.0333 -2.0833
N -0.7970 -1.2232 -1.6686
C -0.2936 1.8410 1.2428
C -1.0598 -0.2350 2.4848
H 2.4973 1.0673 0.9995
H 0.9027 2.4110 -2.8026
C 2.3429 1.2830 -0.0428
H -2.1474 -3.3320 0.6770
C -2.4075 -0.9527 2.2741
H -0.6130 2.7005 -0.6016
H -0.6747 -2.3963 0.8669
C 1.4889 1.9921 -2.0039
C 1.2467 1.9505 -0.6378
H -1.1513 2.4001 1.6230
H 0.2000 -0.1664 0.7226
C -1.4031 -2.4445 -1.1509
N 2.6882 1.3882 -2.2393
C 4.4875 0.2515 -1.0813
C -2.4726 -1.2021 0.7698
H -0.2942 -0.9278 2.8324
C -0.6701 0.3672 1.1117
H -3.2298 -0.2991 2.5703
C -1.8718 0.0880 0.1917
H 5.7312 -0.5890 0.0146
N 0.1511 2.5093 0.0271
H -2.6032 0.8960 0.3281
O 4.8874 -0.1394 0.1450
H 0.1494 -1.1291 -1.3181

Structure: O=C(O)c1cc(NC[C@H]2CC[C@@H]3CCNC[C@@H]32)c[nH]1

22
C10H10BrN
C -0.2758 1.2334 0.8933
H 0.0472 3.3237 0.5113
Br -0.4791 -3.4836 -1.2362
H 2.9034 0.6396 -1.2133
H -2.5139 -0.6899 0.4215
C 0.1748 -0.0728 0.6896
C 1.5470 2.0983 -0.4153
H -0.9108 -1.0201 2.2631
H -2.3821 -2.3868 0.8654
C 2.2458 3.2124 -0.9876
H 1.6834 -1.2803 -0.2390
C -0.5978 -1.2382 1.2414
C -1.5592 -1.8704 -1.0420
H 0.0423 -2.1192 1.2780
H -1.1639 1.4048 1.4878
C -1.8442 -1.5550 0.4100
H -0.9932 -1.0835 -1.5313
C 0.3987 2.3153 0.3495
N 2.8065 4.1129 -1.4525
H -2.4687 -2.0680 -1.5988
C 1.3265 -0.2729 -0.0718
C 2.0130 0.8002 -0.6232

Structure: N#Cc1ccc(CCCBr)cc1

16
C6H4F3NO2
C -1.0467 -0.1448 -0.7225
C -0.1496 -1.6601 0.9952
H -0.0690 -1.3315 2.0440
F 2.7797 0.4045 -0.5055
C -1.4456 1.1287 -0.7586
N -3.6383 1.8290 -1.9403
H 0.8697 -1.0618 -0.7854
H -1.6376 -0.9312 -1.1724
O 0.8385 0.5162 0.5722
H -0.8621 1.9163 -0.3058
C -2.6598 1.5061 -1.4120
C 0.2065 -0.6015 -0.0498
C 2.1770 0.4213 0.6831
O -0.5167 -2.7572 0.6752
F 2.5465 -0.6955 1.3200
F 2.6075 1.4614 1.3625

Structure: N#C/C=C/[C@H](C=O)OC(F)(F)F

19
C8H10O
O 1.2394 -0.5314 1.2390
H 0.2456 5.8572 1.8826
H -0.2198 -2.6710 0.3591
H 1.5005 1.7538 2.1591
C -0.0058 -2.2284 -0.6139
H -0.5767 -2.5144 -2.6848
C -0.8000 -2.9335 -1.7032
C 0.3991 4.8129 1.7703
C -0.3185 -0.7454 -0.5629
C 0.4438 0.0092 0.4979
H -0.5568 1.8983 -0.0997
C 0.7882 2.2285 1.4949
H 1.0639 -2.3616 -0.7757
H -1.8725 -2.8289 -1.5357
H -0.5704 -3.9971 -1.7348
C 0.1624 1.4676 0.5847
C 0.5692 3.6249 1.6345
H -1.3861 -0.5746 -0.3867
H -0.1054 -0.2659 -1.5246

Structure: C#C/C=C/C(=O)CCC